# Geometry and vibrations, calculated (gas phase, Å, at the energy minimum)

## N[C@@H](NCc1ccccn1)n1nnnc1NC(=O)[C@@H]1CCCSC1, C14H20N8OS

44
N[C@@H](NCc1ccccn1)n1nnnc1NC(=O)[C@@H]1CCCSC1 C14H20N8OS
N -0.58 3.12 -0.32
C 0.51 3.07 0.59
N 0.06 2.54 1.86
C -1.23 3.00 2.35
C -2.36 2.06 2.00
C -3.65 2.34 2.45
C -4.67 1.46 2.15
C -4.38 0.32 1.41
C -3.07 0.12 0.99
N -2.08 0.97 1.28
N 1.62 2.19 0.18
N 2.85 2.69 -0.06
N 3.59 1.70 -0.42
N 2.89 0.54 -0.40
C 1.67 0.86 -0.03
N 0.57 0.06 0.14
C 0.33 -1.20 -0.41
O -0.74 -1.73 -0.17
C 1.39 -1.86 -1.25
C 0.74 -2.81 -2.25
C 1.75 -3.53 -3.13
C 2.71 -4.39 -2.32
S 3.70 -3.40 -1.17
C 2.34 -2.60 -0.30
H -1.01 2.22 -0.46
H -0.29 3.51 -1.21
H 0.97 4.06 0.64
H 0.79 2.65 2.55
H -1.48 4.00 1.99
H -1.17 3.05 3.44
H -3.83 3.23 3.03
H -5.68 1.65 2.49
H -5.15 -0.40 1.16
H -2.79 -0.75 0.42
H -0.21 0.43 0.69
H 1.98 -1.11 -1.77
H 0.04 -2.25 -2.87
H 0.14 -3.54 -1.70
H 2.33 -2.81 -3.71
H 1.22 -4.17 -3.84
H 3.43 -4.90 -2.96
H 2.16 -5.15 -1.75
H 2.81 -1.90 0.39
H 1.78 -3.35 0.27

Frequencies (harmonic, cm-1): 15, 21, 45, 47, 67, 82, 87, 94, 108, 135, 147, 185, 197, 215, 248, 273, 274, 290, 301, 326, 355, 358, 374, 411, 412, 420, 450, 468, 488, 506, 549, 615, 626, 637, 678, 699, 706, 724, 746, 759, 767, 773, 788, 808, 829, 841, 853, 868, 882, 886, 904, 927, 946, 957, 995, 1002, 1017, 1018, 1020, 1038, 1067, 1068, 1080, 1110, 1118, 1123, 1126, 1127, 1166, 1170, 1195, 1218, 1226, 1238, 1241, 1245, 1265, 1283, 1294, 1299, 1313, 1322, 1325, 1327, 1341, 1364, 1370, 1385, 1400, 1425, 1442, 1455, 1458, 1468, 1470, 1480, 1486, 1499, 1508, 1520, 1553, 1617, 1628, 1645, 1653, 1745, 3026, 3028, 3034, 3037, 3038, 3043, 3074, 3082, 3083, 3096, 3106, 3120, 3181, 3193, 3200, 3216, 3266, 3516, 3583, 3622
Zero-point energy: 943.0 kJ/mol
Entropy at 298.15 K (vibrations below 60 cm^-1 counted as 60): 640.4 J/(mol K)
Rotational constants (GHz): 0.362, 0.135, 0.105

## Clc1ccc(-c2cccc(CBr)c2)cc1, C13H10BrCl

25
Clc1ccc(-c2cccc(CBr)c2)cc1 C13H10BrCl
Cl -2.39 5.16 0.55
C -1.59 3.62 0.46
C -0.21 3.56 0.61
C 0.43 2.33 0.54
C -0.30 1.15 0.32
C 0.39 -0.15 0.24
C 1.45 -0.45 1.09
C 2.10 -1.68 1.01
C 1.69 -2.63 0.07
C 0.63 -2.34 -0.78
C 0.18 -3.35 -1.79
Br -1.32 -4.41 -1.10
C -0.02 -1.11 -0.69
C -1.69 1.25 0.18
C -2.33 2.47 0.25
H 0.36 4.47 0.77
H 1.50 2.28 0.64
H 1.77 0.27 1.83
H 2.92 -1.90 1.67
H 2.19 -3.58 0.01
H 0.95 -4.07 -2.02
H -0.20 -2.89 -2.69
H -0.83 -0.89 -1.37
H -2.27 0.35 0.03
H -3.41 2.54 0.15

Frequencies (harmonic, cm-1): 18, 45, 58, 86, 96, 166, 232, 254, 263, 313, 343, 417, 420, 456, 485, 508, 543, 582, 639, 666, 674, 714, 733, 758, 810, 843, 848, 875, 902, 920, 930, 969, 985, 996, 1016, 1033, 1064, 1108, 1122, 1124, 1145, 1189, 1200, 1218, 1246, 1287, 1314, 1330, 1332, 1348, 1423, 1473, 1491, 1517, 1541, 1611, 1635, 1645, 1656, 3109, 3171, 3178, 3179, 3186, 3187, 3190, 3204, 3212, 3214
Zero-point energy: 499.1 kJ/mol
Entropy at 298.15 K (vibrations below 60 cm^-1 counted as 60): 489.5 J/(mol K)
Rotational constants (GHz): 0.901, 0.145, 0.127

## C=C[C@@H](S/C=C\S)C(C)C, C8H14S2

24
C=C[C@@H](S/C=C\S)C(C)C C8H14S2
C -0.56 0.92 2.36
C 0.17 0.02 1.70
C 0.15 -0.14 0.22
S 1.76 0.45 -0.45
C 1.65 2.16 -0.03
C 0.95 3.05 -0.75
S 0.03 2.76 -2.20
C -0.05 -1.59 -0.23
C -0.14 -1.71 -1.75
C -1.32 -2.16 0.40
H -0.50 1.02 3.43
H -1.24 1.58 1.83
H 0.86 -0.62 2.24
H -0.63 0.49 -0.22
H 2.18 2.50 0.85
H 0.92 4.08 -0.43
H 0.42 1.48 -2.33
H 0.80 -2.17 0.12
H -0.32 -2.74 -2.04
H 0.78 -1.37 -2.24
H -0.96 -1.11 -2.13
H -1.48 -3.18 0.06
H -1.27 -2.16 1.49
H -2.19 -1.56 0.11

Frequencies (harmonic, cm-1): 28, 34, 58, 97, 137, 188, 196, 230, 238, 269, 297, 336, 384, 389, 444, 459, 466, 545, 638, 692, 697, 781, 811, 864, 929, 933, 938, 939, 960, 977, 992, 1015, 1112, 1142, 1183, 1200, 1202, 1236, 1286, 1319, 1342, 1354, 1377, 1406, 1424, 1460, 1494, 1496, 1510, 1518, 1583, 1684, 2634, 3016, 3029, 3033, 3041, 3101, 3107, 3125, 3127, 3140, 3150, 3173, 3194, 3237
Zero-point energy: 522.7 kJ/mol
Entropy at 298.15 K (vibrations below 60 cm^-1 counted as 60): 470.1 J/(mol K)
Rotational constants (GHz): 1.241, 0.658, 0.556

## CC[C@@H](O)[C@@H](O)c1ccco1, C8H12O3

23
CC[C@@H](O)[C@@H](O)c1ccco1 C8H12O3
C -1.32 2.43 -1.27
C -0.96 1.01 -0.85
C 0.50 0.68 -1.11
O 1.38 1.50 -0.36
C 0.84 -0.79 -0.87
O 2.22 -1.00 -1.08
C 0.40 -1.26 0.48
C -0.39 -2.29 0.89
C -0.46 -2.20 2.32
C 0.30 -1.14 2.67
O 0.83 -0.54 1.56
H -0.69 3.15 -0.75
H -1.17 2.57 -2.34
H -2.36 2.66 -1.04
H -1.17 0.86 0.21
H -1.58 0.29 -1.39
H 0.75 0.90 -2.15
H 1.20 1.34 0.58
H 0.31 -1.40 -1.60
H 2.66 -0.21 -0.74
H -0.86 -3.01 0.25
H -0.99 -2.86 2.99
H 0.55 -0.69 3.61

Frequencies (harmonic, cm-1): 56, 70, 98, 136, 189, 192, 226, 298, 314, 360, 389, 446, 499, 522, 608, 624, 728, 750, 775, 800, 827, 882, 885, 900, 933, 978, 1010, 1030, 1060, 1097, 1101, 1136, 1158, 1180, 1229, 1245, 1257, 1277, 1307, 1340, 1376, 1402, 1418, 1422, 1429, 1443, 1487, 1506, 1516, 1552, 1645, 3027, 3043, 3059, 3071, 3080, 3117, 3132, 3259, 3270, 3293, 3771, 3790
Zero-point energy: 508.5 kJ/mol
Entropy at 298.15 K (vibrations below 60 cm^-1 counted as 60): 431.5 J/(mol K)
Rotational constants (GHz): 1.670, 0.806, 0.693

## CC[C@@H](O)[C@H](O)c1ccco1, C8H12O3

23
CC[C@@H](O)[C@H](O)c1ccco1 C8H12O3
C -1.99 0.03 -2.32
C -1.22 -0.48 -1.11
C -1.17 0.54 0.00
O -2.49 0.83 0.40
C -0.38 0.05 1.22
O -0.53 1.00 2.28
C 1.05 -0.22 0.93
C 1.82 -1.33 0.95
C 3.13 -0.92 0.54
C 3.05 0.41 0.31
O 1.78 0.86 0.53
H -3.01 0.30 -2.04
H -2.04 -0.73 -3.10
H -1.51 0.91 -2.74
H -0.20 -0.75 -1.40
H -1.70 -1.39 -0.72
H -0.68 1.45 -0.37
H -2.42 1.30 1.24
H -0.85 -0.87 1.58
H 0.09 1.71 2.12
H 1.50 -2.32 1.23
H 4.01 -1.53 0.44
H 3.76 1.15 -0.01

Frequencies (harmonic, cm-1): 43, 70, 80, 112, 183, 198, 232, 294, 315, 344, 379, 452, 464, 505, 560, 608, 707, 751, 776, 799, 827, 883, 898, 912, 936, 1000, 1012, 1030, 1080, 1095, 1103, 1132, 1171, 1182, 1225, 1246, 1270, 1286, 1301, 1330, 1351, 1397, 1416, 1418, 1421, 1451, 1485, 1506, 1518, 1551, 1650, 2974, 3035, 3043, 3082, 3091, 3115, 3138, 3261, 3271, 3294, 3792, 3812
Zero-point energy: 507.6 kJ/mol
Entropy at 298.15 K (vibrations below 60 cm^-1 counted as 60): 436.5 J/(mol K)
Rotational constants (GHz): 1.797, 0.735, 0.607

## NC1CCN(S)CC1, C5H12N2S

20
NC1CCN(S)CC1 C5H12N2S
N 1.66 0.60 1.93
C 0.92 0.46 0.68
C 0.93 -0.99 0.23
C 0.07 -1.18 -1.00
N -1.30 -0.73 -0.74
S -2.38 -1.13 -1.98
C -1.35 0.68 -0.36
C -0.52 0.91 0.89
H 2.63 0.32 1.80
H 1.68 1.56 2.23
H 1.35 1.07 -0.13
H 0.55 -1.61 1.05
H 1.95 -1.31 0.02
H 0.03 -2.23 -1.29
H 0.50 -0.62 -1.85
H -1.87 -0.39 -3.00
H -2.39 0.95 -0.19
H -0.97 1.31 -1.18
H -0.94 0.35 1.73
H -0.55 1.97 1.15

Frequencies (harmonic, cm-1): 97, 223, 228, 246, 272, 338, 343, 364, 391, 460, 496, 575, 714, 823, 824, 878, 936, 959, 1003, 1003, 1017, 1072, 1074, 1135, 1160, 1161, 1181, 1262, 1283, 1292, 1312, 1346, 1351, 1374, 1410, 1418, 1432, 1479, 1495, 1498, 1509, 1657, 2535, 2929, 2930, 2943, 3036, 3038, 3090, 3093, 3107, 3109, 3494, 3581
Zero-point energy: 460.4 kJ/mol
Entropy at 298.15 K (vibrations below 60 cm^-1 counted as 60): 370.5 J/(mol K)
Rotational constants (GHz): 4.462, 0.964, 0.834